Bonds broken and formed (computed, isolated molecules, 298.15 K, bond dissociation enthalpies in kcal/mol, ±0.5 kcal/mol):

C=C(C)CCO + OO → C=C(C)CO + OCO; broken C-C in C=C(C)CCO 74.4, O-O in OO 50.1; formed C-O in C=C(C)CO 80.8, C-O in OCO 98.7; ΔH 124.5 - 179.5 = -55.0 kcal/mol

CC(C)N(F)C(=O)O + CCl → COC(=O)N(F)C(C)C + Cl; broken O-H in CC(C)N(F)C(=O)O 110.2, C-Cl in CCl 83.6; formed O-C in COC(=O)N(F)C(C)C 88.2, H-Cl in Cl 103.0; ΔH 193.8 - 191.2 = 2.6 kcal/mol